## Calculated deprotonation enthalpies (isolated molecules, 298.15 K, ±1.9 kJ/mol)

### OCc1ccc(S)cc1

ion formed: atom; deprotonation enthalpy (kJ/mol)
- OCc1ccc([S-])cc1: S; 1405
- [O-]Cc1ccc(S)cc1: O; 1530

### NCCC(N)CCO

- NCCC(N)CC[O-]: O; 1530
- [NH-]C(CCN)CCO: N; 1553

### OB(O)OCC(F)F

- [O-]B(O)OCC(F)F: O; 1458

### CNC(=O)CCC#N

- C[N-]C(=O)CCC#N: N; 1463
- CNC(=O)C[CH-]C#N: C; 1511
- CNC(=O)[CH-]CC#N: C; 1520

### N#CCNC(=O)NCO

- N#CC[N-]C(=O)NCO: N; 1418
- N#CCNC(=O)[N-]CO: N; 1438
- N#CCNC(=O)NC[O-]: O; 1448
- N#C[CH-]NC(=O)NCO: C; 1472